# Conformers (computed, isolated molecules, atoms numbered as in the SMILES, hydrogens last, ±0.4 kJ/mol)

## CC(=O)O[C@H](NC(=O)c1ccccc1)N(C)C

conformer,shape,energy above the lowest (kJ/mol)
1,C1-C2-O4-C5 166°; C2-O4-C5-N6 -130°; O4-C5-N6-C7 69°; C5-N6-C7-O8 -8°; N6-C7-C9-C10 -159°,0.0
2,C1-C2-O4-C5 168°; C2-O4-C5-N6 -134°; O4-C5-N6-C7 74°; C5-N6-C7-O8 7°; N6-C7-C9-C10 -19°,5.5
3,C1-C2-O4-C5 174°; C2-O4-C5-N6 51°; O4-C5-N6-C7 118°; C5-N6-C7-O8 4°; N6-C7-C9-C10 -161°; hydrogen bond N6-H···O3 2.11 Å,5.9
4,C1-C2-O4-C5 -174°; C2-O4-C5-N6 -148°; O4-C5-N6-C7 129°; C5-N6-C7-O8 3°; N6-C7-C9-C10 -25°,6.8
5,C1-C2-O4-C5 179°; C2-O4-C5-N6 -79°; O4-C5-N6-C7 135°; C5-N6-C7-O8 4°; N6-C7-C9-C10 -154°,9.7

## CC(=O)OC(NC(=O)c1ccccc1)OC(C)=O

conformer,shape,energy above the lowest (kJ/mol)
1,C1-C2-O4-C5 -177°; C2-O4-C5-N6 -53°; O4-C5-N6-C7 -135°; C5-N6-C7-O8 4°; N6-C7-C9-C10 -18°; hydrogen bond N6-H···O3 2.13 Å,0.0
2,C1-C2-O4-C5 -179°; C2-O4-C5-N6 -53°; O4-C5-N6-C7 -104°; C5-N6-C7-O8 -2°; N6-C7-C9-C10 -20°,5.0
3,C1-C2-O4-C5 -177°; C2-O4-C5-N6 166°; O4-C5-N6-C7 -94°; C5-N6-C7-O8 -1°; N6-C7-C9-C10 157°,5.9
4,C1-C2-O4-C5 171°; C2-O4-C5-N6 105°; O4-C5-N6-C7 -154°; C5-N6-C7-O8 2°; N6-C7-C9-C10 21°,6.1
5,C1-C2-O4-C5 179°; C2-O4-C5-N6 -166°; O4-C5-N6-C7 79°; C5-N6-C7-O8 -146°; N6-C7-C9-C10 38°,9.4

## CC(=O)O[C@H](NC(=O)c1ccccc1)S(C)(=O)=O

conformer,shape,energy above the lowest (kJ/mol)
1,C1-C2-O4-C5 -172°; C2-O4-C5-N6 -162°; O4-C5-N6-C7 162°; C5-N6-C7-O8 -9°; N6-C7-C9-C10 -161°,0.0
2,C1-C2-O4-C5 169°; C2-O4-C5-N6 -143°; O4-C5-N6-C7 90°; C5-N6-C7-O8 4°; N6-C7-C9-C10 -166°,0.9
3,C1-C2-O4-C5 -171°; C2-O4-C5-N6 -161°; O4-C5-N6-C7 159°; C5-N6-C7-O8 -15°; N6-C7-C9-C10 147°,2.1
4,C1-C2-O4-C5 173°; C2-O4-C5-N6 60°; O4-C5-N6-C7 137°; C5-N6-C7-O8 -16°; N6-C7-C9-C10 -33°; hydrogen bond N6-H···O3 2.22 Å,3.9
5,C1-C2-O4-C5 171°; C2-O4-C5-N6 60°; O4-C5-N6-C7 145°; C5-N6-C7-O8 -11°; N6-C7-C9-C10 -14°; hydrogen bond N6-H···O3 2.17 Å,4.5

## C[C@H](Br)NC(=O)c1ccccc1

conformer,shape,energy above the lowest (kJ/mol)
1,C1-C2-N4-C5 -150°; C2-N4-C5-O6 12°; N4-C5-C7-C8 -153°,0.0
2,C1-C2-N4-C5 55°; C2-N4-C5-O6 -8°; N4-C5-C7-C8 -157°,10.0
3,C1-C2-N4-C5 -170°; C2-N4-C5-O6 -147°; N4-C5-C7-C8 -141°,12.5
4,C1-C2-N4-C5 50°; C2-N4-C5-O6 -14°; N4-C5-C7-C8 151°,12.7

## CC(C)(C)[C@H](C=O)NC(=O)c1ccccc1

conformer,shape,energy above the lowest (kJ/mol)
1,C1-C2-C5-C6 -62°; C2-C5-C6-O7 -117°; C2-C5-N8-C9 -103°; C5-N8-C9-O10 10°; N8-C9-C11-C12 -20°,0.0
2,C1-C2-C5-C6 -179°; C2-C5-C6-O7 -115°; C2-C5-N8-C9 -103°; C5-N8-C9-O10 13°; N8-C9-C11-C12 -155°,1.5

## CC(C)(C)[C@H](NC(=O)c1ccccc1)C(=O)O

conformer,shape,energy above the lowest (kJ/mol)
1,C1-C2-C5-N6 180°; C2-C5-N6-C7 106°; C5-N6-C7-O8 -7°; N6-C7-C9-C10 18°; C2-C5-C15-O16 94°,0.0
2,C1-C2-C5-N6 -54°; C2-C5-N6-C7 106°; C5-N6-C7-O8 -4°; N6-C7-C9-C10 23°; C2-C5-C15-O16 -78°,6.4
3,C1-C2-C5-N6 -174°; C2-C5-N6-C7 103°; C5-N6-C7-O8 -5°; N6-C7-C9-C10 156°; C2-C5-C15-O16 -81°,6.8
4,C1-C2-C5-N6 -168°; C2-C5-N6-C7 -74°; C5-N6-C7-O8 -11°; N6-C7-C9-C10 -27°; C2-C5-C15-O16 -90°; hydrogen bond O17-H···O8 1.62 Å,13.5
5,C1-C2-C5-N6 -50°; C2-C5-N6-C7 -76°; C5-N6-C7-O8 -6°; N6-C7-C9-C10 -156°; C2-C5-C15-O16 -91°; hydrogen bond O17-H···O8 1.63 Å,15.3